Reaction energies, computed (gas phase, 298.15 K, ±2 to 4 kJ/mol):

reaction	heat of reaction (kJ/mol)	ΔG (kJ/mol)
CC(C)(C)c1nccs1 + ClCl ⇌ CC(C)(CCl)c1nccs1 + Cl	-121	-119
CN(C)c1ccc(OC2CCNCC2)nc1C(=O)O + ClCl ⇌ CN(CCl)c1ccc(OC2CCNCC2)nc1C(=O)O + Cl	-134	-130
O=CC=CC=CCF + [H][H] ⇌ O=CCCC=CCF	-91	-57
N#Cc1cccc(C#N)n1 + ClCl ⇌ N#Cc1ccc(Cl)c(C#N)n1 + Cl	-109	-108
CC(=O)c1cccc2cc(C(=O)O)[nH]c12 + C#N ⇌ CC(O)(C#N)c1cccc2cc(C(=O)O)[nH]c12	-17	31